Calculated positions (nm) and forces (kJ/mol/nm, ±9), distorted molecules. Atoms in the order of the SMILES, hydrogens last

C#C[C@@H]1CC[C@H]1[Si](C)(C)C

Energy above the relaxed shape: 53.0 kJ/mol

26
positions, forces
C 0.1161 -0.2144 -0.2872 1828 -1897 -1499
C 0.0423 -0.1396 -0.2343 -2443 2709 2277
C -0.0451 -0.0440 -0.1595 -441 -2072 -1276
C -0.0992 0.0778 -0.2371 951 -260 -2421
C -0.0805 0.1567 -0.1123 -933 2599 1155
C 0.0177 0.0538 -0.0601 157 -553 1194
Si 0.0249 0.0046 0.1223 -633 -735 -56
C 0.1435 -0.1407 0.1453 -1415 -159 -2065
C 0.0817 0.1479 0.2248 -462 1707 -1841
C -0.1502 -0.0502 0.1772 1051 1858 1497
H 0.1794 -0.2808 -0.3397 118 -111 -46
H -0.1316 -0.1042 -0.1193 802 677 -53
H -0.1963 0.0683 -0.2873 187 139 294
H -0.0218 0.1088 -0.3160 -1027 -452 1021
H -0.0493 0.2646 -0.1199 -113 -1024 2
H -0.1738 0.1577 -0.0528 329 -86 -130
H 0.1165 0.0760 -0.0948 697 213 -281
H 0.1457 -0.1720 0.2447 57 -460 1720
H 0.2422 -0.1126 0.1152 661 -6 -291
H 0.1069 -0.2286 0.0842 537 906 476
H 0.0837 0.1239 0.3274 86 -100 1237
H 0.1815 0.1792 0.1896 -196 -171 322
H 0.0154 0.2392 0.2062 677 -1155 417
H -0.2193 0.0352 0.1642 159 -445 8
H -0.1469 -0.0716 0.2880 -105 22 -1066
H -0.1849 -0.1335 0.1237 -533 -1142 -595

C=C[C@@H](OC/C=C\COC)C1CC1

Energy above the relaxed shape: 1080.7 kJ/mol

31
positions, forces
C 0.0393 0.1695 -0.3891 -2634 2544 3138
C -0.0120 0.1949 -0.2488 1184 1447 -9946
C 0.0009 0.0990 -0.1492 1573 168 2984
O 0.0901 0.0037 -0.1983 -281 -3177 2703
C 0.1058 -0.1031 -0.0850 -8433 -9577 -21501
C -0.0283 -0.1917 -0.0816 2805 2074 618
C -0.0662 -0.2527 0.0299 -2037 2292 -2662
C -0.0165 -0.2192 0.1563 -2894 585 2382
O -0.1359 -0.1480 0.2524 5016 -1989 -2393
C -0.0515 -0.1443 0.3725 -5064 4978 531
C 0.0704 0.1647 -0.0290 -974 -141 -1204
C 0.0491 0.1218 0.1083 -12644 -3178 -8987
C -0.0190 0.2483 0.0519 8224 4284 2859
H -0.0031 0.2456 -0.4701 1246 -1732 1750
H 0.1035 0.0872 -0.4178 -126 179 91
H -0.0814 0.2767 -0.2661 -128 -60 1418
H -0.1023 0.0757 -0.1212 -17 -1174 250
H 0.1811 -0.1933 -0.1556 -1621 2816 2334
H 0.1440 -0.0766 -0.0162 8179 6027 15306
H -0.0880 -0.1992 -0.1696 161 38 -705
H -0.1702 -0.2757 0.0228 -445 -1347 454
H 0.0661 -0.1579 0.1707 1240 1240 -331
H 0.0039 -0.3126 0.1946 377 -1810 2234
H -0.0506 -0.2416 0.4077 944 -1590 1002
H -0.1574 -0.0868 0.4268 3733 -1169 34
H 0.0454 -0.0764 0.3704 -1992 -1529 -33
H 0.1689 0.1859 -0.0543 1397 1077 -488
H -0.0442 0.0424 0.1013 2779 1424 1420
H 0.1061 0.1370 0.1741 7745 1280 8953
H -0.1107 0.2557 0.0267 -6062 78 -1363
H 0.0262 0.3740 0.0862 -1252 -4059 -848